**Computed reaction enthalpies from bond strengths (isolated molecules, 298.15 K, bond dissociation enthalpies in kcal/mol, from a machine-learned potential, ±0.5 kcal/mol)**

CCCOCCl + chlorine (ClCl) -> chloromethane (CCl) + ClCCOCCl
Broken: C-C in CCCOCCl 90.7, Cl-Cl in chlorine (ClCl) 57.8
Formed: C-Cl in chloromethane (CCl) 83.6, C-Cl in ClCCOCCl 84.3
ΔH = 148.5 - 167.9 = -19.4 kcal/mol

CCCOCN + chloromethane (CCl) -> COCN + CCCCl
Broken: O-C in CCCOCN 85.5, C-Cl in chloromethane (CCl) 83.6
Formed: O-C in COCN 83.2, C-Cl in CCCCl 85.1
ΔH = 169.1 - 168.3 = 0.8 kcal/mol